# Computed bonds broken and formed (isolated molecules, 298.15 K, bond dissociation enthalpies in kJ/mol, machine-learned potential, ±2 kJ/mol)

COC1CCCC1[N+](=O)[O-] + hydrogen fluoride, F → O=[N+]([O-])C1CCCC1F + methanol, CO: ΔH 22.0 kJ/mol
  broken: C-O in COC1CCCC1[N+](=O)[O-] 352.2, F-H in hydrogen fluoride, F 570.3
  formed: C-F in O=[N+]([O-])C1CCCC1F 462.4, O-H in methanol, CO 438.1